Enthalpies of homolysis, computed (gas phase, 298.15 K, ±1.8 kJ/mol)

**NCC=CCCCl**

{"bond": "C-N", "radicals_formed": "amino radical, [NH2] + [CH2]C=CCCCl", "enthalpy_of_homolysis_kj_per_mol": 296.5}
{"bond": "C-C", "radicals_formed": "[CH2]N + [CH]=CCCCl", "enthalpy_of_homolysis_kj_per_mol": 391.4}
{"bond": "C-C", "radicals_formed": "[CH]=CCN + [CH2]CCl", "enthalpy_of_homolysis_kj_per_mol": 421.3}
{"bond": "C-C", "radicals_formed": "[CH2]C=CCN + [CH2]Cl", "enthalpy_of_homolysis_kj_per_mol": 309.8}
{"bond": "C-Cl", "radicals_formed": "[CH2]CC=CCN + chlorine atom, [Cl]", "enthalpy_of_homolysis_kj_per_mol": 355.9}
{"bond": "N-H", "radicals_formed": "[NH]CC=CCCCl + hydrogen atom, [H]", "enthalpy_of_homolysis_kj_per_mol": 419.0}
{"bond": "C-H", "radicals_formed": "N[CH]C=CCCCl + hydrogen atom, [H]", "enthalpy_of_homolysis_kj_per_mol": 323.3}
{"bond": "C-H", "radicals_formed": "NC[C]=CCCCl + hydrogen atom, [H]", "enthalpy_of_homolysis_kj_per_mol": 452.5}
{"bond": "C-H", "radicals_formed": "NCC=[C]CCCl + hydrogen atom, [H]", "enthalpy_of_homolysis_kj_per_mol": 455.6}
{"bond": "C-H", "radicals_formed": "NCC=C[CH]CCl + hydrogen atom, [H]", "enthalpy_of_homolysis_kj_per_mol": 356.8}
{"bond": "C-H", "radicals_formed": "NCC=CC[CH]Cl + hydrogen atom, [H]", "enthalpy_of_homolysis_kj_per_mol": 409.3}

**CC(O)c1cccs1**

{"bond": "C-C", "radicals_formed": "methyl radical, [CH3] + O[CH]c1cccs1", "enthalpy_of_homolysis_kj_per_mol": 310.9}
{"bond": "C-O", "radicals_formed": "C[CH]c1cccs1 + hydroxyl radical, [OH]", "enthalpy_of_homolysis_kj_per_mol": 334.0}
{"bond": "C-C", "radicals_formed": "C[CH]O + [c]1cccs1", "enthalpy_of_homolysis_kj_per_mol": 433.6}
{"bond": "C-H", "radicals_formed": "[CH2]C(O)c1cccs1 + hydrogen atom, [H]", "enthalpy_of_homolysis_kj_per_mol": 431.1}
{"bond": "C-H", "radicals_formed": "C[C](O)c1cccs1 + hydrogen atom, [H]", "enthalpy_of_homolysis_kj_per_mol": 336.7}
{"bond": "O-H", "radicals_formed": "CC([O])c1cccs1 + hydrogen atom, [H]", "enthalpy_of_homolysis_kj_per_mol": 446.6}
{"bond": "C-H", "radicals_formed": "CC(O)c1[c]ccs1 + hydrogen atom, [H]", "enthalpy_of_homolysis_kj_per_mol": 485.2}
{"bond": "C-H", "radicals_formed": "CC(O)c1c[c]cs1 + hydrogen atom, [H]", "enthalpy_of_homolysis_kj_per_mol": 480.4}
{"bond": "C-H", "radicals_formed": "CC(O)c1cc[c]s1 + hydrogen atom, [H]", "enthalpy_of_homolysis_kj_per_mol": 492.3}

**C=CC(=O)OC[SiH3]**

{"bond": "C-C", "radicals_formed": "vinyl radical, [CH]=C + O=[C]OC[SiH3]", "enthalpy_of_homolysis_kj_per_mol": 438.9}
{"bond": "C-O", "radicals_formed": "C=C[C]=O + [O]C[SiH3]", "enthalpy_of_homolysis_kj_per_mol": 386.5}
{"bond": "C-O", "radicals_formed": "C=CC([O])=O + [CH2][SiH3]", "enthalpy_of_homolysis_kj_per_mol": 346.2}
{"bond": "C-Si", "radicals_formed": "[CH2]OC(=O)C=C + [SiH3]", "enthalpy_of_homolysis_kj_per_mol": 339.3}
{"bond": "C-H", "radicals_formed": "[CH]=CC(=O)OC[SiH3] + hydrogen atom, [H]", "enthalpy_of_homolysis_kj_per_mol": 470.8}
{"bond": "C-H", "radicals_formed": "C=[C]C(=O)OC[SiH3] + hydrogen atom, [H]", "enthalpy_of_homolysis_kj_per_mol": 469.9}
{"bond": "C-H", "radicals_formed": "C=CC(=O)O[CH][SiH3] + hydrogen atom, [H]", "enthalpy_of_homolysis_kj_per_mol": 389.8}
{"bond": "Si-H", "radicals_formed": "C=CC(=O)OC[SiH2] + hydrogen atom, [H]", "enthalpy_of_homolysis_kj_per_mol": 387.6}

**Clc1ccon1**

{"bond": "C-Cl", "radicals_formed": "chlorine atom, [Cl] + [c]1ccon1", "enthalpy_of_homolysis_kj_per_mol": 409.7}
{"bond": "C-H", "radicals_formed": "Clc1[c]con1 + hydrogen atom, [H]", "enthalpy_of_homolysis_kj_per_mol": 513.8}
{"bond": "C-H", "radicals_formed": "Clc1c[c]on1 + hydrogen atom, [H]", "enthalpy_of_homolysis_kj_per_mol": 496.9}

**C=C=CC(=C)C**

{"bond": "C-C", "radicals_formed": "[CH]=C=C + C=[C]C", "enthalpy_of_homolysis_kj_per_mol": 386.4}
{"bond": "C-C", "radicals_formed": "C=[C]C=C=C + methyl radical, [CH3]", "enthalpy_of_homolysis_kj_per_mol": 425.7}
{"bond": "C-H", "radicals_formed": "[CH]=C=CC(=C)C + hydrogen atom, [H]", "enthalpy_of_homolysis_kj_per_mol": 351.5}
{"bond": "C-H", "radicals_formed": "C=C=[C]C(=C)C + hydrogen atom, [H]", "enthalpy_of_homolysis_kj_per_mol": 365.4}
{"bond": "C-H", "radicals_formed": "[CH]=C(C)C=C=C + hydrogen atom, [H]", "enthalpy_of_homolysis_kj_per_mol": 471.6}
{"bond": "C-H", "radicals_formed": "[CH2]C(=C)C=C=C + hydrogen atom, [H]", "enthalpy_of_homolysis_kj_per_mol": 377.2}

**O=c1ccn(O)cc1**

{"bond": "N-O", "radicals_formed": "O=C1C=C[N]C=C1 + hydroxyl radical, [OH]", "enthalpy_of_homolysis_kj_per_mol": 202.8}
{"bond": "C-H", "radicals_formed": "O=c1[c]cn(O)cc1 + hydrogen atom, [H]", "enthalpy_of_homolysis_kj_per_mol": 484.9}
{"bond": "C-H", "radicals_formed": "O=c1c[c]n(O)cc1 + hydrogen atom, [H]", "enthalpy_of_homolysis_kj_per_mol": 472.5}
{"bond": "O-H", "radicals_formed": "[O]n1ccc(=O)cc1 + hydrogen atom, [H]", "enthalpy_of_homolysis_kj_per_mol": 305.2}

**O=C(CF)OCF**

{"bond": "C-C", "radicals_formed": "O=[C]OCF + [CH2]F", "enthalpy_of_homolysis_kj_per_mol": 379.3}
{"bond": "C-F", "radicals_formed": "[CH2]C(=O)OCF + fluorine atom, [F]", "enthalpy_of_homolysis_kj_per_mol": 434.1}
{"bond": "C-O", "radicals_formed": "O=[C]CF + [O]CF", "enthalpy_of_homolysis_kj_per_mol": 391.9}
{"bond": "C-O", "radicals_formed": "[O]C(=O)CF + [CH2]F", "enthalpy_of_homolysis_kj_per_mol": 399.0}
{"bond": "C-F", "radicals_formed": "[CH2]OC(=O)CF + fluorine atom, [F]", "enthalpy_of_homolysis_kj_per_mol": 481.0}
{"bond": "C-H", "radicals_formed": "O=C([CH]F)OCF + hydrogen atom, [H]", "enthalpy_of_homolysis_kj_per_mol": 390.5}
{"bond": "C-H", "radicals_formed": "O=C(CF)O[CH]F + hydrogen atom, [H]", "enthalpy_of_homolysis_kj_per_mol": 426.7}

**O=C1NC(S)C1CCO**

{"bond": "C-S", "radicals_formed": "O=C1N[CH]C1CCO + sulfanyl radical, [SH]", "enthalpy_of_homolysis_kj_per_mol": 311.5}
{"bond": "C-C", "radicals_formed": "O=C1[CH]C(S)N1 + [CH2]CO", "enthalpy_of_homolysis_kj_per_mol": 390.2}
{"bond": "C-C", "radicals_formed": "[CH2]C1C(=O)NC1S + [CH2]O", "enthalpy_of_homolysis_kj_per_mol": 372.3}
{"bond": "C-O", "radicals_formed": "[CH2]CC1C(=O)NC1S + hydroxyl radical, [OH]", "enthalpy_of_homolysis_kj_per_mol": 404.6}
{"bond": "N-H", "radicals_formed": "O=C1[N]C(S)C1CCO + hydrogen atom, [H]", "enthalpy_of_homolysis_kj_per_mol": 464.0}
{"bond": "C-H", "radicals_formed": "O=C1N[C](S)C1CCO + hydrogen atom, [H]", "enthalpy_of_homolysis_kj_per_mol": 399.5}
{"bond": "S-H", "radicals_formed": "O=C1NC([S])C1CCO + hydrogen atom, [H]", "enthalpy_of_homolysis_kj_per_mol": 366.2}
{"bond": "C-H", "radicals_formed": "O=C1NC(S)[C]1CCO + hydrogen atom, [H]", "enthalpy_of_homolysis_kj_per_mol": 397.7}
{"bond": "C-H", "radicals_formed": "O=C1NC(S)C1[CH]CO + hydrogen atom, [H]", "enthalpy_of_homolysis_kj_per_mol": 418.0}
{"bond": "C-H", "radicals_formed": "O=C1NC(S)C1C[CH]O + hydrogen atom, [H]", "enthalpy_of_homolysis_kj_per_mol": 391.2}
{"bond": "O-H", "radicals_formed": "[O]CCC1C(=O)NC1S + hydrogen atom, [H]", "enthalpy_of_homolysis_kj_per_mol": 448.8}